# Computed bond strengths (gas phase, 298.15 K, machine-learned potential, ±0.4 kcal/mol)

## CCC(=O)OCCl

| bond | radicals formed | bond dissociation enthalpy (kcal/mol) |
| --- | --- | --- |
| C-C | [CH3] + [CH2]C(=O)OCCl | 85.9 |
| C-C | [CH2]C + O=[C]OCCl | 93.8 |
| C-O | CC[C]=O + [O]CCl | 95.8 |
| C-O | CCC([O])=O + [CH2]Cl | 85.5 |
| C-Cl | [CH2]OC(=O)CC + [Cl] | 81.7 |
| C-H | [CH2]CC(=O)OCCl + [H] | 101.1 |
| C-H | C[CH]C(=O)OCCl + [H] | 94.2 |
| C-H | CCC(=O)O[CH]Cl + [H] | 97.7 |

## CCC(=O)OCF

| bond | radicals formed | bond dissociation enthalpy (kcal/mol) |
| --- | --- | --- |
| C-C | [CH3] + [CH2]C(=O)OCF | 86.7 |
| C-C | [CH2]C + O=[C]OCF | 94.0 |
| C-O | CC[C]=O + [O]CF | 94.8 |
| C-O | CCC([O])=O + [CH2]F | 94.1 |
| C-F | [CH2]OC(=O)CC + [F] | 115.1 |
| C-H | [CH2]CC(=O)OCF + [H] | 102.0 |
| C-H | C[CH]C(=O)OCF + [H] | 93.5 |
| C-H | CCC(=O)O[CH]F + [H] | 101.6 |

## CCC(=O)OCN

| bond | radicals formed | bond dissociation enthalpy (kcal/mol) |
| --- | --- | --- |
| C-C | [CH3] + [CH2]C(=O)OCN | 86.6 |
| C-C | [CH2]C + NCO[C]=O | 92.0 |
| C-O | CC[C]=O + NC[O] | 99.1 |
| C-O | CCC([O])=O + [CH2]N | 87.0 |
| C-N | [CH2]OC(=O)CC + [NH2] | 90.3 |
| C-H | [CH2]CC(=O)OCN + [H] | 100.3 |
| C-H | C[CH]C(=O)OCN + [H] | 93.6 |
| C-H | CCC(=O)O[CH]N + [H] | 96.9 |
| N-H | CCC(=O)OC[NH] + [H] | 103.4 |